## Calculated conformers (gas phase, atoms numbered as in the SMILES, hydrogens last, ±0.004 eV)

### O=C(C/N=N/c1ccncc1)Nc1c[nH]nc1CO

| conformer | shape | ΔE (eV) |
| --- | --- | --- |
| 1 | O1-C2-C3-N4 -164°; C2-C3-N4-N5 131°; N4-N5-C6-C7 -166°; O1-C2-N12-C13 4°; C2-N12-C13-C14 3° | 0.000 |
| 2 | O1-C2-C3-N4 -174°; C2-C3-N4-N5 135°; N4-N5-C6-C7 -163°; O1-C2-N12-C13 -1°; C2-N12-C13-C14 -8°; hydrogen bond N12-H···O19 2.26 Å | 0.004 |
| 3 | O1-C2-C3-N4 -136°; C2-C3-N4-N5 -79°; N4-N5-C6-C7 25°; O1-C2-N12-C13 0°; C2-N12-C13-C14 -8°; hydrogen bond N12-H···N5 2.15 Å | 0.068 |
| 4 | O1-C2-C3-N4 124°; C2-C3-N4-N5 85°; N4-N5-C6-C7 161°; O1-C2-N12-C13 -3°; C2-N12-C13-C14 -3°; hydrogen bond N12-H···N5 2.24 Å | 0.071 |
| 5 | O1-C2-C3-N4 168°; C2-C3-N4-N5 -135°; N4-N5-C6-C7 19°; O1-C2-N12-C13 -1°; C2-N12-C13-C14 2°; hydrogen bond O19-H···N16 2.09 Å | 0.149 |

### O=C(CNC(=O)Nc1ccccc1)Nc1ncn[nH]1

| conformer | shape | ΔE (eV) |
| --- | --- | --- |
| 1 | O1-C2-C3-N4 115°; C2-C3-N4-C5 84°; C3-N4-C5-O6 -5°; N4-C5-N7-C8 -3°; C5-N7-C8-C9 57°; hydrogen bond N14-H···O6 1.93 Å; hydrogen bond N19-H···O1 2.11 Å | 0.000 |
| 2 | O1-C2-C3-N4 -115°; C2-C3-N4-C5 -81°; C3-N4-C5-O6 -1°; N4-C5-N7-C8 -178°; C5-N7-C8-C9 -177°; hydrogen bond N14-H···O6 1.95 Å; hydrogen bond N19-H···O1 2.11 Å | 0.024 |
| 3 | O1-C2-C3-N4 38°; C2-C3-N4-C5 66°; C3-N4-C5-O6 11°; N4-C5-N7-C8 177°; C5-N7-C8-C9 -178°; hydrogen bond N19-H···O1 2.12 Å | 0.110 |
| 4 | O1-C2-C3-N4 -174°; C2-C3-N4-C5 -108°; C3-N4-C5-O6 11°; N4-C5-N7-C8 -175°; C5-N7-C8-C9 163°; hydrogen bond N19-H···O1 2.13 Å | 0.115 |
| 5 | O1-C2-C3-N4 -11°; C2-C3-N4-C5 158°; C3-N4-C5-O6 11°; N4-C5-N7-C8 -178°; C5-N7-C8-C9 -7°; hydrogen bond N19-H···O1 2.14 Å | 0.116 |

### O=C(CNC(=O)Nc1ncon1)NC1CCCCCC1

| conformer | shape | ΔE (eV) |
| --- | --- | --- |
| 1 | O1-C2-C3-N4 117°; C2-C3-N4-C5 83°; C3-N4-C5-O6 0°; N4-C5-N7-C8 2°; C5-N7-C8-N9 177°; hydrogen bond N4-H···N12 1.98 Å; hydrogen bond N13-H···O6 2.03 Å | 0.000 |
| 2 | O1-C2-C3-N4 120°; C2-C3-N4-C5 83°; C3-N4-C5-O6 -1°; N4-C5-N7-C8 1°; C5-N7-C8-N9 178°; hydrogen bond N4-H···N12 1.98 Å; hydrogen bond N13-H···O6 2.01 Å | 0.015 |
| 3 | O1-C2-C3-N4 3°; C2-C3-N4-C5 175°; C3-N4-C5-O6 1°; N4-C5-N7-C8 0°; C5-N7-C8-N9 -180°; hydrogen bond N4-H···N12 2.04 Å | 0.083 |
| 4 | O1-C2-C3-N4 39°; C2-C3-N4-C5 63°; C3-N4-C5-O6 11°; N4-C5-N7-C8 7°; C5-N7-C8-N9 176°; hydrogen bond N4-H···N12 2.00 Å | 0.087 |
| 5 | O1-C2-C3-N4 -1°; C2-C3-N4-C5 176°; C3-N4-C5-O6 1°; N4-C5-N7-C8 -1°; C5-N7-C8-N9 -179°; hydrogen bond N4-H···N12 2.04 Å | 0.112 |